## Calculated isomers (gas phase, 298.15 K)

### C8H5ClF2N2O3 (±0.3 kcal/mol)

| isomer | enthalpy above the lowest of these (kcal/mol) |
| --- | --- |
| COC(=O)c1c(F)nc(Cl)c(F)c1/C=N/O | 0.0 |
| COC(=O)c1c(F)nc(Cl)c(F)c1/C=N\O | 1.1 |

### C7H14OS (±0.19 kcal/mol)

| isomer | enthalpy above the lowest of these (kcal/mol) |
| --- | --- |
| CO[C@@H]1CCC[C@@H](S)C1 | 0.0 |
| CO[C@@H]1CCC[C@H](S)C1 | 0.4 |

### C9H13Cl (±0.5 kcal/mol)

| isomer | enthalpy above the lowest of these (kcal/mol) |
| --- | --- |
| C=C(C)[C@@H]1CCC=C1CCl | 0.0 |
| C=CCC1=CCC[C@@H]1CCl | 2.9 |
| CC#C[C@H]1CC[C@H](Cl)CC1 | 6.7 |
| ClC1=CCC[C@@H]1C1CCC1 | 8.1 |
| ClC[C@@H]1CCC=C1C1CC1 | 8.2 |
| C#CC[C@H]1CC[C@H](Cl)CC1 | 9.9 |
| C#CC[C@@H]1CC[C@H](CCl)C1 | 17.3 |
| C=CC/C=C(/CCl)C1CC1 | 27.6 |

### C6H12ClNO (±0.19 kcal/mol)

| isomer | enthalpy above the lowest of these (kcal/mol) |
| --- | --- |
| CN(C)[C@@H](O)/C=C/CCl | 0.0 |
| CN(C)[C@@H](O)/C=C\CCl | 1.6 |

### C10H20O2SSi (±0.2 kcal/mol)

| isomer | enthalpy above the lowest of these (kcal/mol) |
| --- | --- |
| C=C[C@@H](OC/C=C/[S@@](C)=O)[Si](C)(C)C | 0.0 |
| C=C[C@@H](OC/C=C/[S@](C)=O)[Si](C)(C)C | 0.1 |
| C=C[C@@H](OC/C=C\[S@@](C)=O)[Si](C)(C)C | 1.3 |
| C=C[C@@H](OC/C=C\[S@](C)=O)[Si](C)(C)C | 2.8 |

### C13H13ClO2 (±0.3 kcal/mol)

| isomer | enthalpy above the lowest of these (kcal/mol) |
| --- | --- |
| O=C(/C=C\[C@@H](O)c1ccc(Cl)cc1)C1CC1 | 0.0 |
| O=C(/C=C/[C@@H](O)c1ccc(Cl)cc1)C1CC1 | 0.9 |